## Vibrations (computed, isolated molecules, harmonic)

### FC(F)(F)/C=C/OCc1ccncc1, C9H8F3NO

Frequencies (harmonic, cm-1): 26, 31, 36, 109, 148, 169, 198, 291, 302, 380, 386, 402, 436, 483, 521, 574, 588, 630, 676, 716, 741, 805, 818, 836, 888, 906, 980, 986, 994, 1006, 1008, 1046, 1090, 1108, 1140, 1170, 1226, 1242, 1254, 1266, 1298, 1302, 1353, 1366, 1384, 1407, 1446, 1501, 1532, 1614, 1649, 1722, 3043, 3111, 3172, 3179, 3188, 3208, 3227, 3231
Zero-point energy: 422.0 kJ/mol
Entropy at 298.15 K (vibrations below 60 cm^-1 counted as 60): 460.8 J/(mol K)
Rotational constants (GHz): 1.167, 0.368, 0.332

### FC(F)(F)/C=C\OCc1ccncc1, C9H8F3NO

Frequencies (harmonic, cm-1): 25, 26, 33, 63, 109, 185, 228, 278, 312, 320, 382, 423, 478, 482, 536, 581, 611, 633, 675, 722, 739, 778, 808, 827, 857, 894, 949, 980, 996, 1007, 1010, 1057, 1091, 1110, 1145, 1178, 1199, 1230, 1245, 1263, 1270, 1281, 1330, 1357, 1402, 1445, 1459, 1502, 1532, 1613, 1649, 1726, 3033, 3113, 3160, 3172, 3178, 3189, 3211, 3251
Zero-point energy: 420.7 kJ/mol
Entropy at 298.15 K (vibrations below 60 cm^-1 counted as 60): 466.0 J/(mol K)
Rotational constants (GHz): 1.664, 0.326, 0.295

### FC(F)(F)CO/C=C/c1ccc(Cl)cc1, C10H8ClF3O

Frequencies (harmonic, cm-1): 26, 29, 51, 77, 109, 140, 160, 180, 276, 280, 354, 372, 379, 397, 414, 458, 519, 539, 546, 565, 643, 684, 720, 737, 812, 837, 854, 872, 898, 953, 964, 980, 1008, 1033, 1044, 1122, 1125, 1201, 1201, 1205, 1206, 1271, 1298, 1312, 1326, 1327, 1350, 1367, 1436, 1465, 1506, 1533, 1612, 1645, 1698, 3038, 3095, 3179, 3186, 3188, 3212, 3213, 3217
Zero-point energy: 427.3 kJ/mol
Entropy at 298.15 K (vibrations below 60 cm^-1 counted as 60): 495.1 J/(mol K)
Rotational constants (GHz): 2.419, 0.137, 0.133